**Computed enthalpies of isomers (gas phase, 298.15 K)**

C3H5NO4 (±0.4 kcal/mol)

isomer,enthalpy above the lowest of these (kcal/mol)
NC(=O)[C@@H]1COOO1,141.0
O=C(O)CNC(=O)O,0.0

C7H7F3O2 (±0.2 kcal/mol)

isomer,enthalpy above the lowest of these (kcal/mol)
O=C[C@@H](/C=C\[C@H]1CO1)C(F)(F)F,0.6
O=C[C@@H](/C=C/[C@H]1CO1)C(F)(F)F,0.1
O=C[C@@H](/C=C/[C@@H]1CO1)C(F)(F)F,0.0
O=C[C@@H](/C=C\[C@@H]1CO1)C(F)(F)F,0.0

C18H26N2OS (±0.9 kcal/mol)

isomer,enthalpy above the lowest of these (kcal/mol)
c1cnc(CCC[C@@H]2CCC[C@@H]3CCS[C@@H]4OCC[C@]234)cn1,11.7
O[C@@H]1CCC[C@H]1CSc1cc2c(c3c1CCCC3)NCNC2,0.0

C10H15Br (±0.2 kcal/mol)

isomer,enthalpy above the lowest of these (kcal/mol)
CC(C)(C)[C@H]1C=C[C@H](Br)C=C1,0.7
CC(C)(C)[C@H]1C=C[C@@H](Br)C=C1,0.0